Calculated geometry (isolated molecules, Å, at the energy minimum)

C=C=CC[S@@](C)=O, C5H8OS

Rotational constants (GHz): 4.626, 1.201, 1.103

15
C=C=CC[S@@](C)=O
C -2.1087 -0.8699 1.6343
C -1.1053 -0.1049 1.2923
C -0.0901 0.6511 0.9621
C 1.2431 0.0986 0.5731
S 1.7316 0.5996 -1.1098
C 0.3905 -0.2108 -1.9830
O 1.4830 2.0583 -1.2026
H -2.8108 -1.2309 0.8954
H -2.2661 -1.1531 2.6658
H -0.2001 1.7284 0.9379
H 2.0364 0.5046 1.2015
H 1.2736 -0.9896 0.6181
H 0.4683 -1.2881 -1.8428
H 0.5134 0.0402 -3.0332
H -0.5586 0.1666 -1.6092

C=C=CCSC, C5H8S

Rotational constants (GHz): 5.900, 1.543, 1.304

14
C=C=CCSC
C -1.2166 2.2763 0.0010
C -0.1363 1.5496 -0.1233
C 0.9406 0.8138 -0.2288
C 1.2716 -0.2966 0.7221
S 1.2139 -1.9271 -0.0657
C -0.5439 -1.9969 -0.4419
H -1.2082 3.1946 0.5717
H -2.1449 1.9790 -0.4679
H 1.6180 0.9749 -1.0593
H 2.2938 -0.1981 1.0866
H 0.5991 -0.2854 1.5786
H -1.1345 -1.9498 0.4711
H -0.8280 -1.1861 -1.1085
H -0.7247 -2.9483 -0.9357

C=C=CCc1ccc(C#N)cc1, C11H9N

Rotational constants (GHz): 1.997, 0.529, 0.493

21
C=C=CCc1ccc(C#N)cc1
C 2.4720 0.5814 -1.6195
C 1.7553 -0.5048 -1.7417
C 1.0302 -1.5877 -1.8527
C -0.2071 -1.8747 -1.0307
C -0.5335 -0.7751 -0.0631
C -1.3462 0.2895 -0.4506
C -1.6117 1.3362 0.4194
C -1.0564 1.3258 1.6997
C -1.3240 2.4060 2.6046
N -1.5390 3.2799 3.3337
C -0.2413 0.2663 2.1009
C 0.0143 -0.7730 1.2188
H 2.2565 1.4603 -2.2110
H 3.2992 0.6265 -0.9246
H 1.3217 -2.3403 -2.5767
H -1.0484 -2.0341 -1.7084
H -0.0593 -2.8129 -0.4917
H -1.7720 0.2995 -1.4451
H -2.2437 2.1585 0.1172
H 0.1832 0.2650 3.0941
H 0.6501 -1.5922 1.5273

C=C=CCc1cccs1, C8H8S

Rotational constants (GHz): 3.773, 0.770, 0.662

17
C=C=CCc1cccs1
C -2.1288 -1.8815 2.5487
C -1.2166 -1.7066 1.6285
C -0.3140 -1.5184 0.7013
C -0.5798 -0.7604 -0.5745
C 0.3023 0.4431 -0.7260
C 1.1020 0.7736 -1.7842
C 1.7877 2.0074 -1.6033
C 1.4955 2.5896 -0.4047
S 0.3948 1.6431 0.5052
H -2.7720 -2.7506 2.5379
H -2.2578 -1.1627 3.3460
H 0.6885 -1.9021 0.8526
H -0.3994 -1.4096 -1.4332
H -1.6301 -0.4695 -0.6015
H 1.1918 0.1524 -2.6631
H 2.4649 2.4365 -2.3250
H 1.8712 3.5157 -0.0047

C=CC=C=CC, C6H8

Rotational constants (GHz): 16.295, 1.377, 1.345

14
C=CC=C=CC
C 2.9879 -0.1644 -0.9879
C 1.8302 -0.3724 -0.3519
C 0.8002 0.6506 -0.2098
C -0.3384 0.4537 0.4194
C -1.4685 0.2477 1.0428
C -2.7214 -0.2556 0.3831
H 3.7288 -0.9444 -1.0729
H 3.2156 0.7941 -1.4348
H 1.6183 -1.3381 0.0898
H 0.9987 1.6235 -0.6474
H -1.5132 0.4563 2.1069
H -3.5270 0.4710 0.4882
H -3.0546 -1.1824 0.8499
H -2.5566 -0.4396 -0.6754